A relaxed molecule: calculated positions (nm); atoms in no particular order

atom x y z
C1 0.0509 0.1003 -0.0389
C2 -0.0822 0.2939 -0.1178
H3 0.0483 -0.1299 -0.1937
C4 0.1383 -0.0208 -0.0303
H5 0.2321 -0.0052 -0.0837
H6 -0.1016 -0.2717 -0.0606
C7 -0.1017 0.2677 0.0147
H8 0.1625 -0.0399 0.0742
C9 0.0689 -0.1438 -0.0879
H10 -0.0203 -0.2233 0.3512
Br11 0.1930 -0.2947 -0.0820
H12 -0.1260 0.3722 -0.1775
C13 -0.0256 0.1563 0.0598
C14 -0.0610 -0.1806 -0.0168
S15 0.0290 0.1841 -0.1878
H16 -0.1674 0.3257 0.0777
C17 -0.0455 -0.1978 0.1274
H18 -0.0271 0.1179 0.1607
C19 -0.0319 -0.2103 0.2464
H20 -0.1326 -0.1001 -0.0355

Bonds of each atom but hydrogen, with their lengths:
C1: C4 0.1496, C13 0.1369, S15 0.1723
C2: C7 0.1365, H12 0.1078, S15 0.1712
C4: C1 0.1496, H5 0.1091, H8 0.1090, C9 0.1525
C7: C2 0.1365, C13 0.1423, H16 0.1079
C9: H3 0.1087, C4 0.1525, Br11 0.1955, C14 0.1526
Br11: C9 0.1955
C13: C1 0.1369, C7 0.1423, H18 0.1080
C14: H6 0.1089, C9 0.1526, C17 0.1460, H20 0.1093
S15: C1 0.1723, C2 0.1712
C17: C14 0.1460, C19 0.1204
C19: H10 0.1062, C17 0.1204

Triple bond: C17#C19
Aromatic bonds: C1:C13, C1:S15, C2:C7, C2:S15, C7:C13

SMILES: C#CC[C@H](Br)Cc1cccs1

Atoms in the order of the SMILES: C19, C17, C14, C9, Br11, C4, C1, C13, C7, C2, S15